Computed heats of reaction (isolated molecules, 298.15 K, machine-learned potential, ±0.02 eV)

reaction: type, reaction enthalpy (eV)
- OC=CC(F)F + C ⇌ CC=CO + FCF: exchange of groups with methane, 0.346
- OC=CC(F)F + BrBr ⇌ OC(Br)C(Br)C(F)F: addition of bromine to the C=C bond, -1.025
- OC=CC(F)F + O ⇌ OC(O)CC(F)F: addition of water to the C=C bond, -0.729
- OC=CC(F)F + Br ⇌ OC(Br)CC(F)F: addition of hydrogen bromide to the C=C bond, -0.730
- OC=CC(F)F + C ⇌ C=CO + CC(F)F: exchange of groups with methane, 0.066
- OC=CC(F)F + C=CC=C ⇌ OC1CC=CCC1C(F)F: Diels-Alder reaction with 1,3-butadiene, -1.723
- OC=CC(F)F + [H][H] ⇌ OCCC(F)F: hydrogenation of the C=C bond, -1.164
- OC=CC(F)F + O ⇌ OCC(O)C(F)F: addition of water to the C=C bond, -0.357